Bonds broken and formed, computed (gas phase, 298.15 K, bond dissociation enthalpies in kJ/mol, ±2 kJ/mol):

COCC=COC(C)=O + ClCl (chlorine) → COCC=CCl + CC(=O)OCl: ΔH 67 kJ/mol
  broken: C-O in COCC=COC(C)=O 420, Cl-Cl in ClCl (chlorine) 242
  formed: C-Cl in COCC=CCl 398, O-Cl in CC(=O)OCl 197

COCC=CS(C)=O + OO (hydrogen peroxide) → O (water) + COCC(O)=CS(C)=O: ΔH -312 kJ/mol
  broken: H-C in COCC=CS(C)=O 460, O-O in OO (hydrogen peroxide) 210
  formed: H-O in O (water) 496, C-O in COCC(O)=CS(C)=O 486

CP(C)(=O)C=CCCO + Br (hydrogen bromide) → OCCBr + C=CP(C)(C)=O: ΔH 39 kJ/mol
  broken: C-C in CP(C)(=O)C=CCCO 437, Br-H in Br (hydrogen bromide) 365
  formed: C-Br in OCCBr 303, C-H in C=CP(C)(C)=O 460

CP(C)(=O)C=CCCl + ClCl (chlorine) → Cl (hydrogen chloride) + CP(=O)(C=CCCl)CCl: ΔH -103 kJ/mol
  broken: H-C in CP(C)(=O)C=CCCl 431, Cl-Cl in ClCl (chlorine) 242
  formed: H-Cl in Cl (hydrogen chloride) 431, C-Cl in CP(=O)(C=CCCl)CCl 345